# Conformers (calculated, isolated molecules, atoms numbered as in the SMILES, hydrogens last, machine-learned potential, ±0.1 kcal/mol)

## CC(C)[C@H]1CS[C@H]2CC[C@@H](/C=N/c3ccccc3O)C[C@]21CCl

conformer	shape	energy above the lowest (kcal/mol)
1	C1-C2-C4-C5 -38°; C9-C10-C11-N12 119°; C11-N12-C13-C14 28°; C17-C18-O19-H45 176°; C20-C21-C22-Cl23 175°; S6 on C7 axial; C11 on C10 equatorial; C22 on C21 axial; C4 on C21 equatorial; hydrogen bond O19-H···N12 2.07 Å	0.00
2	C1-C2-C4-C5 87°; C9-C10-C11-N12 125°; C11-N12-C13-C14 -29°; C17-C18-O19-H45 -176°; C20-C21-C22-Cl23 176°; S6 on C7 axial; C11 on C10 equatorial; C22 on C21 axial; C4 on C21 equatorial; hydrogen bond O19-H···N12 2.08 Å	0.05
3	C1-C2-C4-C5 -179°; C9-C10-C11-N12 123°; C11-N12-C13-C14 -30°; C17-C18-O19-H45 -176°; C20-C21-C22-Cl23 174°; S6 on C7 axial; C11 on C10 equatorial; C22 on C21 axial; C4 on C21 equatorial; hydrogen bond O19-H···N12 2.08 Å	0.31
4	C1-C2-C4-C5 59°; C9-C10-C11-N12 -125°; C11-N12-C13-C14 30°; C17-C18-O19-H45 176°; C20-C21-C22-Cl23 174°; S6 on C7 axial; C11 on C10 equatorial; C22 on C21 axial; C4 on C21 equatorial; hydrogen bond O19-H···N12 2.08 Å	0.33
5	C1-C2-C4-C5 -57°; C9-C10-C11-N12 -121°; C11-N12-C13-C14 -31°; C17-C18-O19-H45 -176°; C20-C21-C22-Cl23 46°; S6 on C7 axial; C11 on C10 equatorial; C22 on C21 axial; C4 on C21 equatorial; hydrogen bond O19-H···N12 2.09 Å	1.91

## COCBCCOC

conformer	shape	energy above the lowest (kcal/mol)
1	C1-O2-C3-B4 79°; O2-C3-B4-C5 8°; C3-B4-C5-C6 -132°; B4-C5-C6-O7 53°; C5-C6-O7-C8 -178°	0.00
2	C1-O2-C3-B4 -177°; O2-C3-B4-C5 -168°; C3-B4-C5-C6 -3°; B4-C5-C6-O7 -60°; C5-C6-O7-C8 178°	0.32
3	C1-O2-C3-B4 -177°; O2-C3-B4-C5 -170°; C3-B4-C5-C6 -8°; B4-C5-C6-O7 -62°; C5-C6-O7-C8 178°	0.34
4	C1-O2-C3-B4 180°; O2-C3-B4-C5 0°; C3-B4-C5-C6 -174°; B4-C5-C6-O7 175°; C5-C6-O7-C8 71°	0.51
5	C1-O2-C3-B4 77°; O2-C3-B4-C5 4°; C3-B4-C5-C6 137°; B4-C5-C6-O7 -54°; C5-C6-O7-C8 178°	0.72

## COc1ccc(/C=C(/C)Oc2ccccc2)cc1

conformer	shape	energy above the lowest (kcal/mol)
1	C1-O2-C3-C4 179°; C5-C6-C7-C8 -171°; C7-C8-O10-C11 108°; C8-O10-C11-C12 159°	0.00
2	C1-O2-C3-C4 1°; C5-C6-C7-C8 -10°; C7-C8-O10-C11 -102°; C8-O10-C11-C12 -165°	0.01
3	C1-O2-C3-C4 0°; C5-C6-C7-C8 -176°; C7-C8-O10-C11 109°; C8-O10-C11-C12 160°	0.03
4	C1-O2-C3-C4 0°; C5-C6-C7-C8 -10°; C7-C8-O10-C11 -100°; C8-O10-C11-C12 -168°	0.03
5	C1-O2-C3-C4 179°; C5-C6-C7-C8 -16°; C7-C8-O10-C11 113°; C8-O10-C11-C12 -21°	0.13